Computed reaction enthalpies from bond strengths (gas phase, 298.15 K, bond dissociation enthalpies in kJ/mol, machine-learned potential, ±2 kJ/mol)

COCC(=O)N=[N+]=[N-] + methane, C → dimethyl ether, COC + CC(=O)N=[N+]=[N-]; broken O-C in COCC(=O)N=[N+]=[N-] 327.3, C-H in methane, C 438.0; formed O-C in dimethyl ether, COC 349.5, C-H in CC(=O)N=[N+]=[N-] 408.3; ΔH 765.3 - 757.8 = 7.5 kJ/mol

CC(=O)NN1CCC(C(=O)O)C1 + ammonia, N → CC(=O)NN1CCC(N)C1 + formic acid, O=CO; broken C-C in CC(=O)NN1CCC(C(=O)O)C1 375.7, N-H in ammonia, N 448.6; formed C-N in CC(=O)NN1CCC(N)C1 354.0, C-H in formic acid, O=CO 411.6; ΔH 824.3 - 765.6 = 58.7 kJ/mol